## Computed reaction enthalpies from bond strengths (gas phase, 298.15 K, bond dissociation enthalpies in kJ/mol, ±2 kJ/mol)

CCC(C)(C)COC(C)=O + BrBr → Br + CC(=O)OCC(C)(C)C(C)Br; broken H-C in CCC(C)(C)COC(C)=O 415, Br-Br in BrBr 192; formed H-Br in Br 365, C-Br in CC(=O)OCC(C)(C)C(C)Br 297; ΔH 607 - 662 = -55 kJ/mol

CCC(C)(C)CS + Cl → CCCl + CC(C)CS; broken C-C in CCC(C)(C)CS 351, Cl-H in Cl 431; formed C-Cl in CCCl 354, C-H in CC(C)CS 398; ΔH 782 - 752 = 30 kJ/mol